Computed bonds broken and formed (isolated molecules, 298.15 K, bond dissociation enthalpies in kJ/mol, ±2 kJ/mol)

CCC(=O)C(=O)CO + water (O) → O=C(CO)C(=O)CO + methane (C); broken C-C in CCC(=O)C(=O)CO 348.4, O-H in water (O) 496.4; formed C-O in O=C(CO)C(=O)CO 363.1, C-H in methane (C) 438.0; ΔH 844.8 - 801.1 = 43.7 kJ/mol

C=CC=C(O)C(=O)S + methane (C) → CC(=O)S + C=CC=CO; broken C-C in C=CC=C(O)C(=O)S 405.5, C-H in methane (C) 438.0; formed C-C in CC(=O)S 343.0, C-H in C=CC=CO 460.3; ΔH 843.5 - 803.3 = 40.2 kJ/mol

CC(=O)CC(N)(O)CF + hydrogen chloride (Cl) → CC(=O)CC(N)(O)C(F)Cl + hydrogen ([H][H]); broken C-H in CC(=O)CC(N)(O)CF 424.6, Cl-H in hydrogen chloride (Cl) 431.1; formed C-Cl in CC(=O)CC(N)(O)C(F)Cl 359.6, H-H in hydrogen ([H][H]) 435.4; ΔH 855.7 - 795.0 = 60.7 kJ/mol